Conformers of O=C(Cc1cccs1)[C@H](O)[C@H]1CO1, calculated (gas phase, atoms numbered as in the SMILES, hydrogens last, from a machine-learned potential, ±0.4 kJ/mol)

conformer	shape	relative energy (kJ/mol)
1	O1-C2-C3-C4 -115°; C2-C3-C4-C5 -105°; O1-C2-C9-O10 5°; C2-C9-O10-H20 -3°; C2-C9-C11-C12 -145°; hydrogen bond O10-H···O1 1.98 Å	0.00
2	O1-C2-C3-C4 -114°; C2-C3-C4-C5 73°; O1-C2-C9-O10 7°; C2-C9-O10-H20 -5°; C2-C9-C11-C12 -141°; hydrogen bond O10-H···O1 1.99 Å	1.26
3	O1-C2-C3-C4 -106°; C2-C3-C4-C5 -117°; O1-C2-C9-O10 -170°; C2-C9-O10-H20 -159°; C2-C9-C11-C12 89°; hydrogen bond O10-H···O13 2.14 Å	2.44
4	O1-C2-C3-C4 38°; C2-C3-C4-C5 -90°; O1-C2-C9-O10 6°; C2-C9-O10-H20 -4°; C2-C9-C11-C12 -149°; hydrogen bond O10-H···O1 1.99 Å	7.18